Calculated positions (bohr), relaxed molecules. Atoms in no particular order

atom  x (bohr)  y (bohr)  z (bohr)
C1    -1.698    -2.387    1.340
H2    1.653     -5.708    2.759
H3    1.296     4.981     0.374
C4    -2.802    -0.622    -0.614
H5    4.103     -3.433    3.085
C6    1.013     4.023     -3.474
C7    2.074     -3.727    3.176
S8    -2.536    2.695     0.162
C9    0.682     3.355     -0.725
H10   1.876     1.748     -0.272
F11   -0.248    6.108     -4.119
H12   -2.482    -1.964    3.210
H13   -2.195    -4.343    0.856
H14   -4.829    -0.962    -0.756
F15   3.462     4.445     -3.976
H16   1.405     -3.290    5.082
F17   0.250     2.170     -5.020
H18   -1.976    -0.969    -2.465
O19   0.952     -2.114    1.375

SMILES: COCCSCC(F)(F)F

---

atom  x (bohr)  y (bohr)  z (bohr)
C1    1.751     2.981     0.668
H2    0.228     2.316     -8.065
O3    2.741     5.014     -3.123
C4    0.842     2.869     -6.210
C5    -2.841    -3.973    4.266
C6    2.339     4.874     -5.635
O7    -1.404    -1.796    4.398
H8    1.341     1.805     4.413
H9    2.947     4.502     1.333
O10   1.014     -5.930    3.225
H11   3.228     6.311     -6.760
H12   -4.254    -3.926    2.780
O13   -2.341    -8.256    3.693
O14   -1.624    -1.596    0.148
H15   -0.858    0.011     -3.568
C16   -0.812    -0.744    2.092
H17   -3.652    -4.340    6.108
C18   0.270     1.665     -3.877
N19   -1.211    -6.249    3.669
C20   0.830     1.433     2.473
C21   1.462     3.031     -2.028

SMILES: O=C(/C=C\c1ccco1)OC[N+](=O)[O-]

---

atom  x (bohr)  y (bohr)  z (bohr)
H1    7.237     5.062     -5.848
C2    -4.819    -1.001    3.832
C3    6.154     2.746     -1.327
H4    2.494     0.870     2.019
C5    -1.877    -1.489    0.363
C6    5.192     0.037     -1.034
C7    -9.451    -2.023    3.408
H8    8.090     2.708     -2.030
C9    -6.825    -1.864    2.343
C10   6.999     -1.558    0.514
H11   -9.455    -2.996    5.223
H12   -3.514    -2.929    -3.050
C13   5.301     5.280     -5.220
H14   -0.883    -0.172    4.088
H15   -10.707   -3.031    2.133
H16   -10.233   -0.140    3.714
C17   0.647     -1.296    -0.764
C18   -6.308    -2.556    -0.139
H19   5.045     -0.872    -2.888
H20   0.858     -2.185    -2.602
C21   4.513     4.269     -3.053
O22   8.805     -0.740    1.641
H23   6.224     3.609     0.547
H24   -5.169    -0.482    5.781
C25   2.645     -0.095    0.215
C26   -3.874    -2.378    -1.112
H27   6.520     -3.589    0.593
C28   -2.392    -0.816    2.871
H29   2.559     4.518     -2.486
H30   -7.822    -3.246    -1.328
H31   4.040     6.356     -6.412

SMILES: C=CC[C@@H](C=O)/C=C/c1ccc(C)cc1

---

atom  x (bohr)  y (bohr)  z (bohr)
C1    5.910     -1.295    -0.541
C2    0.951     5.013     -1.909
H3    6.494     0.360     3.119
O4    -3.249    1.669     -2.844
S5    -4.144    1.135     2.036
H6    7.142     -2.887    -0.190
C7    -3.262    -4.785    4.203
C8    3.091     0.988     -3.293
H9    2.106     1.151     -5.079
C10   4.682     -1.057    -2.851
C11   -1.409    4.890     -0.242
H12   0.226     -5.437    -0.335
P13   -4.101    -4.654    0.841
C14   -2.915    2.514     -0.752
H15   -2.082    -6.442    4.521
H16   -0.915    4.977     1.757
H17   -2.231    -3.107    4.809
C18   2.714     2.827     -1.449
C19   -5.749    -1.574    0.722
H20   -6.136    -1.119    -1.251
H21   -0.151    -2.214    0.494
H22   -7.543    -1.755    1.712
H23   1.919     6.795     -1.533
H24   0.369     5.023     -3.883
H25   -2.649    6.491     -0.645
H26   -4.964    -4.991    5.344
H27   4.950     -2.469    -4.302
H28   -1.231    -3.330    -2.475
C29   3.960     2.572     0.863
H30   3.697     3.989     2.318
C31   -1.023    -3.806    -0.486
C32   5.543     0.527     1.318

SMILES: CP(C)CSC(=O)CCc1ccccc1